## Bond strengths, computed (isolated molecules, 298.15 K, from a machine-learned potential, ±2 kJ/mol)

### CC(C)C1CCC(=O)C(C2CC2)C1

bond	radicals formed	bond dissociation enthalpy (kJ/mol)
C-C	methyl radical ([CH3]) + C[CH]C1CCC(=O)C(C2CC2)C1	363.9
C-C	isopropyl radical (C[CH]C) + O=C1CC[CH]CC1C1CC1	358.4
C-C	CC(C)C1C[CH]C(=O)CC1 + [CH]1CC1	375.5
C-H	[CH2]C(C)C1CCC(=O)C(C2CC2)C1 + hydrogen atom ([H])	423.3
C-H	C[C](C)C1CCC(=O)C(C2CC2)C1 + hydrogen atom ([H])	405.9
C-H	CC(C)[C]1CCC(=O)C(C2CC2)C1 + hydrogen atom ([H])	405.8
C-H	CC(C)C1[CH]CC(=O)C(C2CC2)C1 + hydrogen atom ([H])	411.5
C-H	CC(C)C1C[CH]C(=O)C(C2CC2)C1 + hydrogen atom ([H])	384.0
C-H	CC(C)C1CCC(=O)[C](C2CC2)C1 + hydrogen atom ([H])	356.3
C-H	CC(C)C1CCC(=O)C([C]2CC2)C1 + hydrogen atom ([H])	444.3
C-H	CC(C)C1CCC(=O)C(C2[CH]C2)C1 + hydrogen atom ([H])	455.1
C-H	CC(C)C1[CH]C(C2CC2)C(=O)CC1 + hydrogen atom ([H])	412.4

### NC(=O)N1CCOC(N)C1

bond	radicals formed	bond dissociation enthalpy (kJ/mol)
C-N	amino radical ([NH2]) + NC1CN([C]=O)CCO1	397.4
C-N	N[C]=O + NC1C[N]CCO1	372.5
C-N	NC(=O)N1C[CH]OCC1 + amino radical ([NH2])	381.5
N-H	[NH]C(=O)N1CCOC(N)C1 + hydrogen atom ([H])	447.4
C-H	NC(=O)N1[CH]COC(N)C1 + hydrogen atom ([H])	389.5
C-H	NC(=O)N1C[CH]OC(N)C1 + hydrogen atom ([H])	406.4
C-H	N[C]1CN(C(N)=O)CCO1 + hydrogen atom ([H])	399.5
N-H	[NH]C1CN(C(N)=O)CCO1 + hydrogen atom ([H])	432.2
C-H	NC(=O)N1[CH]C(N)OCC1 + hydrogen atom ([H])	387.5

### ON=CNc1ncc(C(F)(F)S)cn1

bond	radicals formed	bond dissociation enthalpy (kJ/mol)
N-O	hydroxyl radical ([OH]) + [N]=CNc1ncc(C(F)(F)S)cn1	279.3
C-N	[CH]=NO + [NH]c1ncc(C(F)(F)S)cn1	431.6
C-N	[NH]C=NO + FC(F)(S)c1cn[c]nc1	406.0
C-C	ON=CNc1nc[c]cn1 + F[C](F)S	441.4
C-F	ON=CNc1ncc([C](F)S)cn1 + fluorine atom ([F])	440.8
C-S	ON=CNc1ncc([C](F)F)cn1 + sulfanyl radical ([SH])	291.2
O-H	[O]N=CNc1ncc(C(F)(F)S)cn1 + hydrogen atom ([H])	375.4
C-H	ON=[C]Nc1ncc(C(F)(F)S)cn1 + hydrogen atom ([H])	469.2
N-H	ON=C[N]c1ncc(C(F)(F)S)cn1 + hydrogen atom ([H])	413.4
C-H	ON=CNc1n[c]c(C(F)(F)S)cn1 + hydrogen atom ([H])	452.1
S-H	ON=CNc1ncc(C(F)(F)[S])cn1 + hydrogen atom ([H])	369.5

### CC(=O)Oc1cscc1CO

bond	radicals formed	bond dissociation enthalpy (kJ/mol)
C-C	methyl radical ([CH3]) + O=[C]Oc1cscc1CO	402.6
C-O	acetyl radical (C[C]=O) + [O]c1cscc1CO	300.5
C-O	CC([O])=O + OCc1[c]csc1	432.9
C-C	CC(=O)Oc1[c]csc1 + [CH2]O	440.2
C-O	[CH2]c1cscc1OC(C)=O + hydroxyl radical ([OH])	348.7
C-H	[CH2]C(=O)Oc1cscc1CO + hydrogen atom ([H])	412.2
C-H	CC(=O)Oc1[c]scc1CO + hydrogen atom ([H])	500.3
C-H	CC(=O)Oc1cs[c]c1CO + hydrogen atom ([H])	494.2
C-H	CC(=O)Oc1cscc1[CH]O + hydrogen atom ([H])	359.6
O-H	CC(=O)Oc1cscc1C[O] + hydrogen atom ([H])	448.3

### CC(=O)OCC(=O)C=CCC=O

bond	radicals formed	bond dissociation enthalpy (kJ/mol)
C-C	methyl radical ([CH3]) + O=[C]OCC(=O)C=CCC=O	402.4
C-O	acetyl radical (C[C]=O) + [O]CC(=O)C=CCC=O	420.6
C-O	CC([O])=O + [CH2]C(=O)C=CCC=O	341.7
C-C	[CH2]OC(C)=O + O=[C]C=CCC=O	342.2
C-C	CC(=O)OC[C]=O + [CH]=CCC=O	406.6
C-C	[CH]=CC(=O)COC(C)=O + [CH2]C=O	391.6
C-C	[CH2]C=CC(=O)COC(C)=O + formyl radical ([CH]=O)	276.2
C-H	[CH2]C(=O)OCC(=O)C=CCC=O + hydrogen atom ([H])	413.4
C-H	CC(=O)O[CH]C(=O)C=CCC=O + hydrogen atom ([H])	377.6
C-H	CC(=O)OCC(=O)[C]=CCC=O + hydrogen atom ([H])	454.2
C-H	CC(=O)OCC(=O)C=[C]CC=O + hydrogen atom ([H])	453.3
C-H	CC(=O)OCC(=O)C=C[CH]C=O + hydrogen atom ([H])	335.1
C-H	CC(=O)OCC(=O)C=CC[C]=O + hydrogen atom ([H])	375.5

### C=NC(=O)CCC(=O)O

bond	radicals formed	bond dissociation enthalpy (kJ/mol)
C-N	C=[N] + O=[C]CCC(=O)O	317.9
C-C	C=N[C]=O + [CH2]CC(=O)O	303.0
C-C	[CH2]C(=O)N=C + [CH2]C(=O)O	347.8
C-C	[CH2]CC(=O)N=C + O=[C]O	396.6
C-O	C=NC(=O)CC[C]=O + hydroxyl radical ([OH])	462.5
C-H	[CH]=NC(=O)CCC(=O)O + hydrogen atom ([H])	415.7
C-H	C=NC(=O)[CH]CC(=O)O + hydrogen atom ([H])	398.0
C-H	C=NC(=O)C[CH]C(=O)O + hydrogen atom ([H])	404.4
O-H	C=NC(=O)CCC([O])=O + hydrogen atom ([H])	464.3

### C=CCCC(=N)CCl

bond	radicals formed	bond dissociation enthalpy (kJ/mol)
C-C	vinyl radical ([CH]=C) + [CH2]CC(=N)CCl	419.3
C-C	allyl radical ([CH2]C=C) + [CH2]C(=N)CCl	276.4
C-C	[CH2]CC=C + N=[C]CCl	381.7
C-C	C=CCC[C]=N + [CH2]Cl	357.4
C-Cl	[CH2]C(=N)CCC=C + chlorine atom ([Cl])	312.0
C-H	[CH]=CCCC(=N)CCl + hydrogen atom ([H])	464.7
C-H	C=[C]CCC(=N)CCl + hydrogen atom ([H])	448.2
C-H	C=C[CH]CC(=N)CCl + hydrogen atom ([H])	355.9
C-H	C=CC[CH]C(=N)CCl + hydrogen atom ([H])	380.0
N-H	C=CCCC(=[N])CCl + hydrogen atom ([H])	380.6
C-H	C=CCCC(=N)[CH]Cl + hydrogen atom ([H])	369.7

### COC(O)CB(O)O

bond	radicals formed	bond dissociation enthalpy (kJ/mol)
C-O	methyl radical ([CH3]) + [O]C(O)CB(O)O	350.9
C-O	methoxy radical (C[O]) + O[CH]CB(O)O	381.6
C-O	CO[CH]CB(O)O + hydroxyl radical ([OH])	415.6
C-C	CO[CH]O + [CH2]B(O)O	368.4
C-B	[CH2]C(O)OC + O[B]O	451.3
B-O	COC(O)C[B]O + hydroxyl radical ([OH])	631.8
C-H	[CH2]OC(O)CB(O)O + hydrogen atom ([H])	409.3
C-H	CO[C](O)CB(O)O + hydrogen atom ([H])	412.1
O-H	COC([O])CB(O)O + hydrogen atom ([H])	441.8
C-H	COC(O)[CH]B(O)O + hydrogen atom ([H])	404.7
O-H	COC(O)CB([O])O + hydrogen atom ([H])	483.4